## Enthalpies of homolysis, computed (gas phase, 298.15 K, some bonds left out, machine-learned potential, ±0.02 eV)

### CN(CC(Oc1ncno1)C(F)F)CN(C)c1ncns1

{"bond": "C-O", "radicals_formed": "CN(C[CH]C(F)F)CN(C)c1ncns1 + [O]c1ncno1", "enthalpy_of_homolysis_ev": 3.009}
{"bond": "C-N", "radicals_formed": "C[N]CC(Oc1ncno1)C(F)F + [CH2]N(C)c1ncns1", "enthalpy_of_homolysis_ev": 3.187}
{"bond": "C-N", "radicals_formed": "CN(C[N]c1ncns1)CC(Oc1ncno1)C(F)F + methyl radical, [CH3]", "enthalpy_of_homolysis_ev": 3.307}
{"bond": "C-N", "radicals_formed": "methyl radical, [CH3] + CN(C[N]CC(Oc1ncno1)C(F)F)c1ncns1", "enthalpy_of_homolysis_ev": 3.527}
{"bond": "C-N", "radicals_formed": "C[N]CN(C)c1ncns1 + [CH2]C(Oc1ncno1)C(F)F", "enthalpy_of_homolysis_ev": 3.551}
{"bond": "C-C", "radicals_formed": "[CH2]N(C)CN(C)c1ncns1 + FC(F)[CH]Oc1ncno1", "enthalpy_of_homolysis_ev": 3.713}
{"bond": "C-C", "radicals_formed": "CN(C[CH]Oc1ncno1)CN(C)c1ncns1 + F[CH]F", "enthalpy_of_homolysis_ev": 3.983}
{"bond": "C-H", "radicals_formed": "CN([CH]C(Oc1ncno1)C(F)F)CN(C)c1ncns1 + hydrogen atom, [H]", "enthalpy_of_homolysis_ev": 4.005}
{"bond": "C-H", "radicals_formed": "[CH2]N(CC(Oc1ncno1)C(F)F)CN(C)c1ncns1 + hydrogen atom, [H]", "enthalpy_of_homolysis_ev": 4.010}
{"bond": "C-H", "radicals_formed": "[CH2]N(CN(C)CC(Oc1ncno1)C(F)F)c1ncns1 + hydrogen atom, [H]", "enthalpy_of_homolysis_ev": 4.063}
{"bond": "C-H", "radicals_formed": "CN([CH]N(C)c1ncns1)CC(Oc1ncno1)C(F)F + hydrogen atom, [H]", "enthalpy_of_homolysis_ev": 4.087}
{"bond": "C-H", "radicals_formed": "CN(C[C](Oc1ncno1)C(F)F)CN(C)c1ncns1 + hydrogen atom, [H]", "enthalpy_of_homolysis_ev": 4.387}
{"bond": "C-H", "radicals_formed": "CN(CC(Oc1ncno1)[C](F)F)CN(C)c1ncns1 + hydrogen atom, [H]", "enthalpy_of_homolysis_ev": 4.434}
{"bond": "C-N", "radicals_formed": "C[N]CN(C)CC(Oc1ncno1)C(F)F + [c]1ncns1", "enthalpy_of_homolysis_ev": 4.540}
{"bond": "C-H", "radicals_formed": "CN(CC(Oc1ncno1)C(F)F)CN(C)c1n[c]ns1 + hydrogen atom, [H]", "enthalpy_of_homolysis_ev": 4.862}
{"bond": "C-O", "radicals_formed": "CN(CC([O])C(F)F)CN(C)c1ncns1 + [c]1ncno1", "enthalpy_of_homolysis_ev": 4.890}
{"bond": "C-H", "radicals_formed": "CN(CC(Oc1n[c]no1)C(F)F)CN(C)c1ncns1 + hydrogen atom, [H]", "enthalpy_of_homolysis_ev": 5.133}
{"bond": "C-F", "radicals_formed": "CN(CC([CH]F)Oc1ncno1)CN(C)c1ncns1 + fluorine atom, [F]", "enthalpy_of_homolysis_ev": 5.185}

### FC(F)C1=NNCC1

{"bond": "C-H", "radicals_formed": "FC(F)C1=NNC[CH]1 + hydrogen atom, [H]", "enthalpy_of_homolysis_ev": 3.616}
{"bond": "N-H", "radicals_formed": "FC(F)C1=N[N]CC1 + hydrogen atom, [H]", "enthalpy_of_homolysis_ev": 3.831}
{"bond": "C-H", "radicals_formed": "FC(F)C1=NN[CH]C1 + hydrogen atom, [H]", "enthalpy_of_homolysis_ev": 3.897}
{"bond": "C-H", "radicals_formed": "F[C](F)C1=NNCC1 + hydrogen atom, [H]", "enthalpy_of_homolysis_ev": 4.498}
{"bond": "C-F", "radicals_formed": "fluorine atom, [F] + F[CH]C1=NNCC1", "enthalpy_of_homolysis_ev": 4.524}
{"bond": "C-C", "radicals_formed": "F[CH]F + [C]1=NNCC1", "enthalpy_of_homolysis_ev": 4.657}

### Cc1ccc(CC(=O)C[SiH3])cc1

{"bond": "C-C", "radicals_formed": "[CH2]c1ccc(C)cc1 + O=[C]C[SiH3]", "enthalpy_of_homolysis_ev": 3.117}
{"bond": "C-Si", "radicals_formed": "[CH2]C(=O)Cc1ccc(C)cc1 + [SiH3]", "enthalpy_of_homolysis_ev": 3.588}
{"bond": "C-H", "radicals_formed": "Cc1ccc([CH]C(=O)C[SiH3])cc1 + hydrogen atom, [H]", "enthalpy_of_homolysis_ev": 3.636}
{"bond": "C-C", "radicals_formed": "Cc1ccc(C[C]=O)cc1 + [CH2][SiH3]", "enthalpy_of_homolysis_ev": 3.642}
{"bond": "C-H", "radicals_formed": "[CH2]c1ccc(CC(=O)C[SiH3])cc1 + hydrogen atom, [H]", "enthalpy_of_homolysis_ev": 3.877}
{"bond": "Si-H", "radicals_formed": "Cc1ccc(CC(=O)C[SiH2])cc1 + hydrogen atom, [H]", "enthalpy_of_homolysis_ev": 3.988}
{"bond": "C-H", "radicals_formed": "Cc1ccc(CC(=O)[CH][SiH3])cc1 + hydrogen atom, [H]", "enthalpy_of_homolysis_ev": 4.114}
{"bond": "C-C", "radicals_formed": "Cc1cc[c]cc1 + [CH2]C(=O)C[SiH3]", "enthalpy_of_homolysis_ev": 4.256}
{"bond": "C-C", "radicals_formed": "methyl radical, [CH3] + O=C(C[SiH3])Cc1cc[c]cc1", "enthalpy_of_homolysis_ev": 4.491}
{"bond": "C-H", "radicals_formed": "Cc1[c]cc(CC(=O)C[SiH3])cc1 + hydrogen atom, [H]", "enthalpy_of_homolysis_ev": 4.883}
{"bond": "C-H", "radicals_formed": "Cc1c[c]c(CC(=O)C[SiH3])cc1 + hydrogen atom, [H]", "enthalpy_of_homolysis_ev": 4.898}

### O=C(O)c1nccc(C(F)(F)F)n1

{"bond": "C-C", "radicals_formed": "O=[C]O + FC(F)(F)c1ccn[c]n1", "enthalpy_of_homolysis_ev": 4.247}
{"bond": "C-C", "radicals_formed": "O=C(O)c1n[c]ccn1 + F[C](F)F", "enthalpy_of_homolysis_ev": 4.393}
{"bond": "C-H", "radicals_formed": "O=C(O)c1n[c]cc(C(F)(F)F)n1 + hydrogen atom, [H]", "enthalpy_of_homolysis_ev": 4.724}
{"bond": "C-O", "radicals_formed": "O=[C]c1nccc(C(F)(F)F)n1 + hydroxyl radical, [OH]", "enthalpy_of_homolysis_ev": 4.731}
{"bond": "O-H", "radicals_formed": "[O]C(=O)c1nccc(C(F)(F)F)n1 + hydrogen atom, [H]", "enthalpy_of_homolysis_ev": 4.782}
{"bond": "C-F", "radicals_formed": "O=C(O)c1nccc([C](F)F)n1 + fluorine atom, [F]", "enthalpy_of_homolysis_ev": 5.047}
{"bond": "C-H", "radicals_formed": "O=C(O)c1nc[c]c(C(F)(F)F)n1 + hydrogen atom, [H]", "enthalpy_of_homolysis_ev": 5.060}